## Proton affinities of O=CCc1cccc(C2CO2)c1, computed (isolated molecules, 298.15 K, machine-learned potential, ±0.5 kcal/mol)

| ion formed | atom | proton affinity (kcal/mol) |
| --- | --- | --- |
| [OH+]=CCc1cccc(C2CO2)c1 | O | 196.5 |